A relaxed molecule: computed positions (Å); atoms in no particular order

atom	x (Å)	y (Å)	z (Å)
H1	-3.962	0.451	-2.254
H2	-3.440	-0.063	-0.633
H3	1.244	2.603	2.065
H4	-0.939	0.707	1.362
H5	3.110	-0.515	1.855
C6	1.726	2.394	1.109
C7	-3.352	-0.260	-1.705
C8	2.023	-0.583	1.778
H9	-0.845	1.259	-0.323
O10	-2.024	-0.100	-2.158
H11	2.057	-0.685	-1.438
Si12	1.371	0.650	0.544
H13	1.764	-1.600	1.484
O14	-1.051	-1.560	1.995
C15	-0.971	-0.830	-0.102
H16	-0.197	-0.916	-2.095
H17	-1.508	-2.067	-1.746
C18	2.175	0.351	-1.117
N19	-1.252	-1.844	0.629
H20	-3.712	-1.275	-1.901
H21	1.365	3.126	0.386
H22	3.247	0.551	-1.059
H23	-1.326	-2.380	2.410
H24	1.758	0.995	-1.892
C25	-0.508	0.496	0.383
C26	-1.149	-1.047	-1.582
H27	1.598	-0.411	2.767
H28	2.799	2.553	1.236

SMILES: COC/C(C[Si](C)(C)C)=N/O